Conformers of NCc1nc(NCc2nnc3ccccc3n2)c(NN)[nH]1 (computed, isolated molecules, atoms numbered as in the SMILES, hydrogens last, from a machine-learned potential, ±0.4 kJ/mol):

conformer: shape, energy above the lowest (kJ/mol)
1: H22-N1-C2-C3 -58°; N1-C2-C3-N4 -7°; N4-C5-N6-C7 73°; C5-N6-C7-C8 56°; N6-C7-C8-N9 37°, 0.00
2: H22-N1-C2-C3 -57°; N1-C2-C3-N4 -1°; N4-C5-N6-C7 -141°; C5-N6-C7-C8 47°; N6-C7-C8-N9 -108°, 1.01
3: H22-N1-C2-C3 167°; N1-C2-C3-N4 154°; N4-C5-N6-C7 19°; C5-N6-C7-C8 162°; N6-C7-C8-N9 165°, 1.36
4: H22-N1-C2-C3 74°; N1-C2-C3-N4 -154°; N4-C5-N6-C7 115°; C5-N6-C7-C8 123°; N6-C7-C8-N9 100°, 3.58
5: H22-N1-C2-C3 -53°; N1-C2-C3-N4 30°; N4-C5-N6-C7 114°; C5-N6-C7-C8 125°; N6-C7-C8-N9 105°; hydrogen bond N19-H···N17 2.16 Å, 11.19